Computed bond dissociation enthalpy by substituent (isolated molecules, 298.15 K, ±1.8 kJ/mol)

substituent: molecule | product | bond dissociation enthalpy (kJ/mol)
- acetamido: CC(=O)NCCCCS | [CH2]CCNC(C)=O + [CH2]S | 347
- cyclopropyl: SCCCCC1CC1 | [CH2]S + [CH2]CCC1CC1 | 347
- mercapto: SCCCCS | [CH2]S + [CH2]CCS | 347
- benzyl: SCCCCCc1ccccc1 | [CH2]S + [CH2]CCCc1ccccc1 | 348
- methyl: CCCCCS | [CH2]CCC + [CH2]S | 348
- aminomethyl: NCCCCCS | [CH2]CCCN + [CH2]S | 348
- H: CCCCS | [CH2]CC + [CH2]S | 348
- hydroxymethyl: OCCCCCS | [CH2]CCCO + [CH2]S | 348
- amino: NCCCCS | [CH2]CCN + [CH2]S | 348
- dimethylamino: CN(C)CCCCS | [CH2]CCN(C)C + [CH2]S | 348
- ethyl: CCCCCCS | [CH2]CCCC + [CH2]S | 348
- vinyl: C=CCCCCS | [CH2]CCC=C + [CH2]S | 348
- trifluoromethyl: FC(F)(F)CCCCS | [CH2]CCC(F)(F)F + [CH2]S | 348
- isopropyl: CC(C)CCCCS | [CH2]CCC(C)C + [CH2]S | 348
- formyl: O=CCCCCS | [CH2]CCC=O + [CH2]S | 348
- hydroxy: OCCCCS | [CH2]CCO + [CH2]S | 349
- tert-butyl: CC(C)(C)CCCCS | [CH2]CCC(C)(C)C + [CH2]S | 349
- phenyl: SCCCCc1ccccc1 | [CH2]S + [CH2]CCc1ccccc1 | 349
- methylsulfonyl: CS(=O)(=O)CCCCS | [CH2]CCS(C)(=O)=O + [CH2]S | 349
- carboxy: O=C(O)CCCCS | [CH2]CCC(=O)O + [CH2]S | 349
- acetyl: CC(=O)CCCCS | [CH2]CCC(C)=O + [CH2]S | 349
- methoxy: COCCCCS | [CH2]CCOC + [CH2]S | 349
- ethynyl: C#CCCCCS | C#CCC[CH2] + [CH2]S | 349
- fluoro: FCCCCS | [CH2]CCF + [CH2]S | 349
- methylthio: CSCCCCS | [CH2]CCSC + [CH2]S | 349
- methoxycarbonyl: COC(=O)CCCCS | [CH2]CCC(=O)OC + [CH2]S | 350
- cyano: N#CCCCCS | [CH2]CCC#N + [CH2]S | 350
- chloro: SCCCCCl | [CH2]S + [CH2]CCCl | 350
- bromo: SCCCCBr | [CH2]S + [CH2]CCBr | 350
- acetoxy: CC(=O)OCCCCS | [CH2]CCOC(C)=O + [CH2]S | 351
- nitro: O=[N+]([O-])CCCCS | [CH2]CC[N+](=O)[O-] + [CH2]S | 351
- carbamoyl: NC(=O)CCCCS | [CH2]CCC(N)=O + [CH2]S | 352